**Isomers of C7H9F3O3S, calculated (isolated molecules, 298.15 K, from a machine-learned potential, ±0.6 kcal/mol)**

isomer,ΔH relative to the lowest isomer listed (kcal/mol)
CC(=O)CCC(=O)SCOC(F)(F)F,0.0
CC(=O)CCSC(=O)COC(F)(F)F,1.0
CS(=O)(=O)[C@@H]1CC[C@@H](C(F)(F)F)C1=O,4.2
O=C[C@@H]1CS[C@H](O)C[C@H]1OC(F)(F)F,5.3
CS(=O)(=O)CC(=O)/C=C/CC(F)(F)F,17.7
CS(=O)(=O)C/C=C/C(=O)CC(F)(F)F,19.3
C[S@@](=O)[C@H]1CC[C@H](OC(F)(F)F)C1=O,20.5
C=C(CO/C=C/C(F)(F)F)S(C)(=O)=O,43.9